Computed reaction thermochemistry (gas phase, 298.15 K, ±0.03 eV)

| reaction | ΔH (eV) |
| --- | --- |
| C[Si](C)(C)C1CCC1=O + hydrogen, [H][H] = C[Si](C)(C)C1CCC1O | -0.410 |
| C[Si](C)(C)C1CCC1=O + chlorine, ClCl = C[Si](C)(C)C1CC(Cl)C1=O + hydrogen chloride, Cl | -1.205 |
| C[Si](C)(C)C1CCC1=O + hydroxylamine, NO = C[Si](C)(C)C1CCC1=NO + water, O | -0.298 |
| C[Si](C)(C)C1CCC1=O + water, O = C[Si](C)(C)C1CCC1(O)O | -0.076 |
| C[Si](C)(C)C1CCC1=O + methylamine, CN = CN=C1CCC1[Si](C)(C)C + water, O | 0.014 |
| C[Si](C)(C)C1CCC1=O + chlorine, ClCl = C[Si](C)(CCl)C1CCC1=O + hydrogen chloride, Cl | -1.101 |
| C[Si](C)(C)C1CCC1=O + hydrogen cyanide, C#N = C[Si](C)(C)C1CCC1(O)C#N | -0.335 |
| C[Si](C)(C)C1CCC1=O + methanol, CO = COC1(O)CCC1[Si](C)(C)C | -0.281 |